Conformers of N#Cc1cnc(O)cn1 (computed, gas phase, atoms numbered as in the SMILES, hydrogens last, ±0.4 kJ/mol):

conformer: shape; energy above the lowest (kJ/mol)
1: N5-C6-O7-H11 0°; 0.0
2: N5-C6-O7-H11 -180°; 18.8